**Electron affinities of radicals, calculated (isolated molecules, 298.15 K, from a machine-learned potential, ±3 kJ/mol)**

radical,anion,electron affinity (kJ/mol)
[CH2]C(=O)c1cc(NCc2ccccc2)cc2ncsc12,[CH2-]C(=O)c1cc(NCc2ccccc2)cc2ncsc12,229.8
CC(=O)c1cc([N]Cc2ccccc2)cc2ncsc12,CC(=O)c1cc([N-]Cc2ccccc2)cc2ncsc12,221.0